Tautomeric equilibria, computed (isolated molecules, 298.15 K, from a machine-learned potential, ±1.7 kJ/mol)

tautomer A	tautomer B	ΔH (A to B) (kJ/mol)	ΔG (A to B) (kJ/mol)
NCCC(=O)CC(=O)O	NCCC(=O)C=C(O)O	20.7	24.3
NCCC(=O)CC(=O)O	NCCC(O)=CC(=O)O	-7.6	-5.5
NCCC(=O)CC(=O)O	NCC=C(O)C=C(O)O	89.2	92.7
NCCC(=O)CC(=O)O	NCC=C(O)CC(=O)O	26.1	29.0
CC(=O)OC(C)Cl	C=C(O)OC(C)Cl	106.9	109.5
C#CCC=CS	C#CCCC=S	3.9	3.8